# Calculated electron affinities of radicals (isolated molecules, 298.15 K, ±2 kJ/mol)

radical	anion	electron affinity (kJ/mol)
N#C[C](O)C(O)C=O	N#C[C-](O)C(O)C=O	168.4
CN(C)C[C](S)C(=O)NC[N+](=O)[O-]	CN(C)C[C-](S)C(=O)NC[N+](=O)[O-]	199.4
[CH2]C(=O)c1cncc(O)c1	[CH2-]C(=O)c1cncc(O)c1	226.6
N#CC(O)[C](O)C=O	N#CC(O)[C-](O)C=O	230.1
CN(C)CC([S])C(=O)NC[N+](=O)[O-]	CN(C)CC([S-])C(=O)NC[N+](=O)[O-]	279.3
CC(=O)c1cncc([O])c1	CC(=O)c1cncc([O-])c1	279.6
CN(C)CC(S)C(=O)[N]C[N+](=O)[O-]	CN(C)CC(S)C(=O)[N-]C[N+](=O)[O-]	352.0
N#CC(O)C([O])C=O	N#CC(O)C([O-])C=O	356.4
N#CC([O])C(O)C=O	N#CC([O-])C(O)C=O	359.8